Bond strengths (computed, gas phase, 298.15 K, machine-learned potential, ±0.5 kcal/mol):

C=CC(Br)S(C)=O

bond  radicals formed                           bond dissociation enthalpy (kcal/mol)
C-H   [CH]=CC(Br)S(C)=O + hydrogen atom ([H])   112.1
C-H   C=[C]C(Br)S(C)=O + hydrogen atom ([H])    107.9
C-H   [CH2]S(=O)C(Br)C=C + hydrogen atom ([H])  101.7
C-C   vinyl radical ([CH]=C) + CS(=O)[CH]Br     99.6
C-H   C=C[C](Br)S(C)=O + hydrogen atom ([H])    83.7
C-S   C=CC(Br)[S]=O + methyl radical ([CH3])    55.0
C-Br  C=C[CH]S(C)=O + bromine atom ([Br])       54.5
C-S   C=C[CH]Br + C[S]=O                        37.9

C=CC(C#CC)S(C)=O

bond  radicals formed                             bond dissociation enthalpy (kcal/mol)
C-C   [C]#CC(C=C)S(C)=O + methyl radical ([CH3])  126.6
C-H   [CH]=CC(C#CC)S(C)=O + hydrogen atom ([H])   112.0
C-C   C=C[CH]S(C)=O + [C]#CC                      110.1
C-H   C=[C]C(C#CC)S(C)=O + hydrogen atom ([H])    109.8
C-H   [CH2]S(=O)C(C#CC)C=C + hydrogen atom ([H])  101.7
C-H   [CH2]C#CC(C=C)S(C)=O + hydrogen atom ([H])  90.9
C-C   vinyl radical ([CH]=C) + CC#C[CH]S(C)=O     90.5
C-H   C=C[C](C#CC)S(C)=O + hydrogen atom ([H])    78.0
C-S   C=CC(C#CC)[S]=O + methyl radical ([CH3])    55.8
C-S   C=C[CH]C#CC + C[S]=O                        33.2

C=CC(C#N)S(C)=O

bond  radicals formed                            bond dissociation enthalpy (kcal/mol)
C-H   [CH]=CC(C#N)S(C)=O + hydrogen atom ([H])   112.3
C-H   C=[C]C(C#N)S(C)=O + hydrogen atom ([H])    110.4
C-C   C=C[CH]S(C)=O + [C]#N                      103.2
C-H   [CH2]S(=O)C(C#N)C=C + hydrogen atom ([H])  102.1
C-C   vinyl radical ([CH]=C) + CS(=O)[CH]C#N     94.8
C-H   C=C[C](C#N)S(C)=O + hydrogen atom ([H])    80.6
C-S   C=CC(C#N)[S]=O + methyl radical ([CH3])    56.7
C-S   C=C[CH]C#N + C[S]=O                        33.1